## Reaction thermochemistry (calculated, isolated molecules, 298.15 K, from a machine-learned potential, ±2 kJ/mol)

reaction: type | ΔH (kJ/mol) | ΔG (kJ/mol)
N#CC1CC1NC(=O)O + [H][H] → N#CCCCNC(=O)O: opening of the three-membered ring with hydrogen | -155.7 | -123.0
N#CC1CC1NC(=O)O + [H][H] → CC(CC#N)NC(=O)O: opening of the three-membered ring with hydrogen | -168.5 | -134.4
N#CC1CC1NC(=O)O + CN → CNC(=O)NC1CC1C#N + O: condensation of the acid with methylamine | -19.6 | -15.8
N#CC1CC1NC(=O)O + CO → COC(=O)NC1CC1C#N + O: esterification with methanol | -18.0 | -12.7
N#CC1CC1NC(=O)O + ClCl → N#CC1(Cl)CC1NC(=O)O + Cl: chlorination of a saturated carbon | -96.6 | -93.7
N#CC1CC1NC(=O)O + C → C#N + CC1CC1NC(=O)O: exchange of groups with methane | 33.1 | 31.3
N#CC1CC1NC(=O)O + O → NC(=O)C1CC1NC(=O)O: addition of water to the C≡N bond | -91.0 | -41.6
N#CC1CC1NC(=O)O + ClCl → N#CC1C(Cl)C1NC(=O)O + Cl: chlorination of a saturated carbon | -105.9 | -104.4
Cc1nc(CN)co1 + ClCl → Cc1nc(CN)c(Cl)o1 + Cl: chlorination of the aromatic ring | -105.3 | -103.9
Cc1nc(CN)co1 + C → CN + Cc1coc(C)n1: exchange of groups with methane | 17.4 | 9.2
Cc1nc(CN)co1 + O[N+](=O)[O-] → Cc1nc(CN)c([N+](=O)[O-])o1 + O: nitration of the aromatic ring with nitric acid | -99.0 | -94.3
Cc1nc(CN)co1 + ClCl → NCc1coc(CCl)n1 + Cl: chlorination of a saturated carbon | -100.0 | -97.3
Cc1nc(CN)co1 + ClCl → Cc1nc(C(N)Cl)co1 + Cl: chlorination of a saturated carbon | -140.7 | -137.8
CN(C)C=CCCN + Br → CN(C)CC(Br)CCN: addition of hydrogen bromide to the C=C bond | -54.8 | -8.3
CN(C)C=CCCN + [H][H] → CN(C)CCCCN: hydrogenation of the C=C bond | -97.5 | -59.1
CN(C)C=CCCN + Cl → CN(C)C(Cl)CCCN: addition of hydrogen chloride to the C=C bond | -65.7 | -19.4
CN(C)C=CCCN + ClCl → CN(C)C=CCC(N)Cl + Cl: chlorination of a saturated carbon | -156.5 | -153.0
CN(C)C=CCCN + C → C=CN(C)C + CCCN: exchange of groups with methane | 18.9 | 10.3
CN(C)C=CCCN + ClCl → CN(C)C=CC(Cl)CN + Cl: chlorination of a saturated carbon | -136.7 | -134.7
CN(C)C=CCCN + BrBr → CN(C)C(Br)C(Br)CCN: addition of bromine to the C=C bond | -131.3 | -82.3
CN(C)C=CCCN + Br → CN(C)C(Br)CCCN: addition of hydrogen bromide to the C=C bond | -79.7 | -34.2
C#CC1CC1 + [H][H] → C#CC(C)C: opening of the three-membered ring with hydrogen | -156.1 | -123.4
C#CC1CC1 + [H][H] → C=CC1CC1: hydrogenation of the C#C bond to C=C | -166.0 | -129.2
C#CC1CC1 + ClCl → C#CC1CC1Cl + Cl: chlorination of a saturated carbon | -115.0 | -113.5
C#CC1CC1 + [H][H] → C#CCCC: opening of the three-membered ring with hydrogen | -151.9 | -119.6
C#CC1CC1 + C → C#C + CC1CC1: exchange of groups with methane | 30.7 | 30.9
C#CC1CC1 + ClCl → C#CC1(Cl)CC1 + Cl: chlorination of a saturated carbon | -108.9 | -106.7
NCC#CC[N+](=O)[O-] + ClCl → NC(Cl)C#CC[N+](=O)[O-] + Cl: chlorination of a saturated carbon | -126.5 | -123.0
NCC#CC[N+](=O)[O-] + [H][H] → NCC=CC[N+](=O)[O-]: hydrogenation of the C#C bond to C=C | -183.2 | -143.4
NCC#CC[N+](=O)[O-] + 3 [H][H] → NCC#CCN + 2 O: reduction of the nitro group with hydrogen | -446.9 | -430.9
NCC#CC[N+](=O)[O-] + C → C#CC[N+](=O)[O-] + CCN: exchange of groups with methane | 27.1 | 21.5
NCC#CC[N+](=O)[O-] + C → CC#CCN + C[N+](=O)[O-]: exchange of groups with methane | -5.3 | -17.1
NCC#CC[N+](=O)[O-] + ClCl → NCC#CC(Cl)[N+](=O)[O-] + Cl: chlorination of a saturated carbon | -93.5 | -91.3
CCC(C)CC(C)C + ClCl → CC(C)CC(C)C(C)Cl + Cl: chlorination of a saturated carbon | -135.3 | -130.1
CCC(C)CC(C)C + C → CCC + CCCC(C)C: exchange of groups with methane | 14.8 | 6.6
CCC(C)CC(C)C + ClCl → CCC(C)CC(C)(C)Cl + Cl: chlorination of a saturated carbon | -136.3 | -130.4
CCC(C)CC(C)C + C → CC(C)C + CCC(C)C: exchange of groups with methane | 6.9 | 1.1